## Heats of reaction, computed (gas phase, 298.15 K, from a machine-learned potential, ±3 kJ/mol)

| reaction | type | ΔH (kJ/mol) | ΔG (kJ/mol) | log10 K |
| --- | --- | --- | --- | --- |
| CC(=O)N=CS(C)(=O)=O + [H][H] → CC(=O)NCS(C)(=O)=O | hydrogenation of the C=N bond | -175 | -141 | 24.6 |
| CC(=O)N=CS(C)(=O)=O + ClCl → CC(=O)N=CS(=O)(=O)CCl + Cl | chlorination of a saturated carbon | -87 | -87 | 15.2 |